Relaxed molecules: calculated positions (Å); atoms in no particular order

atom,x (Å),y (Å),z (Å)
H1,-0.12,1.84,-0.30
O2,3.00,-0.84,-0.62
C3,-0.40,-0.79,0.36
C4,-1.09,2.16,0.09
H5,-2.50,1.58,1.61
C6,-1.67,-0.21,0.79
H7,2.27,-2.65,0.17
H8,-1.00,3.19,0.42
H9,3.15,-2.31,-2.14
H10,-2.40,-0.28,-0.03
H11,-1.80,2.13,-0.73
C12,0.67,-1.22,0.02
H13,-2.07,-0.81,1.61
H14,1.90,-0.99,-2.43
H15,-0.82,1.31,2.05
C16,1.95,-1.77,-0.37
C17,2.48,-1.57,-1.72
C18,-1.53,1.25,1.22

Bonds of each atom but hydrogen, with their lengths:
O2: C16 1.42, C17 1.42
C3: C6 1.46, C12 1.20
C4: H1 1.09, H8 1.09, H11 1.09, C18 1.52
C6: C3 1.46, H10 1.10, H13 1.09, C18 1.53
C12: C3 1.20, C16 1.45
C16: O2 1.42, H7 1.08, C12 1.45, C17 1.46
C17: O2 1.42, H9 1.08, H14 1.08, C16 1.46
C18: C4 1.52, H5 1.10, C6 1.53, H15 1.09

Triple bond: C3#C12

SMILES: CCCC#C[C@H]1CO1

Atoms in the order of the SMILES: C4, C18, C6, C3, C12, C16, C17, O2


atom,x (Å),y (Å),z (Å)
H1,1.21,-0.55,-4.30
C2,-1.91,-0.33,1.51
H3,-1.04,0.43,-2.79
C4,-1.17,-0.04,-0.78
H5,1.23,-0.90,0.40
H6,0.41,3.39,-4.08
O7,0.65,1.39,-4.21
C8,-0.30,-1.38,4.78
C9,-0.50,-1.05,3.33
H10,2.06,2.83,-3.72
H11,0.22,-2.33,4.89
C12,0.40,-0.82,1.08
C13,0.99,2.61,-3.59
C14,-1.74,-0.64,2.85
C15,0.96,-0.09,-2.24
H16,0.31,-0.62,5.27
H17,-2.22,0.18,-0.90
C18,-0.85,-0.41,0.60
O19,1.81,-0.58,-1.51
C20,0.56,-1.13,2.42
H21,2.45,0.53,-3.63
C22,-0.46,0.10,-1.93
H23,-2.89,-0.02,1.15
H24,-1.25,-1.44,5.31
H25,-2.59,-0.58,3.52
C26,1.38,0.32,-3.66
H27,0.75,2.61,-2.53
H28,1.53,-1.46,2.77

Bonds of each atom but hydrogen, with their lengths:
C2: C14 1.39, C18 1.40, H23 1.09
C4: H17 1.08, C18 1.46, C22 1.36
O7: C13 1.41, C26 1.41
C8: C9 1.50, H11 1.09, H16 1.09, H24 1.09
C9: C8 1.50, C14 1.39, C20 1.40
C12: H5 1.08, C18 1.40, C20 1.38
C13: H6 1.09, O7 1.41, H10 1.10, H27 1.09
C14: C2 1.39, C9 1.39, H25 1.08
C15: O19 1.22, C22 1.47, C26 1.54
C18: C2 1.40, C4 1.46, C12 1.40
O19: C15 1.22
C20: C9 1.40, C12 1.38, H28 1.08
C22: H3 1.09, C4 1.36, C15 1.47
C26: H1 1.09, O7 1.41, C15 1.54, H21 1.09

Double bonds: C4=C22, C15=O19
Aromatic bonds: C2:C14, C2:C18, C9:C14, C9:C20, C12:C18, C12:C20

C22=C4 Z: C15 and C18 on the same side

SMILES: COCC(=O)/C=C\c1ccc(C)cc1

Atoms in the order of the SMILES: C13, O7, C26, C15, O19, C22, C4, C18, C2, C14, C9, C8, C20, C12


atom,x (Å),y (Å),z (Å)
C1,-0.85,0.17,-1.54
C2,1.00,1.65,-0.88
H3,1.38,-0.88,3.45
H4,-1.09,-0.89,-1.62
N5,1.32,2.76,-0.83
C6,-1.88,0.91,-0.71
H7,-0.79,0.57,-2.56
C8,0.70,-0.88,1.46
H9,-2.86,0.83,-1.18
O10,1.40,-0.46,-1.89
H11,-1.94,0.50,0.29
H12,-1.64,1.97,-0.64
C13,0.64,-0.37,0.37
H14,-0.22,-1.59,3.22
H15,1.23,-2.48,2.72
H16,2.27,-0.56,-1.49
C17,0.78,-1.49,2.79
C18,0.57,0.23,-0.97

Bonds of each atom but hydrogen, with their lengths:
C1: H4 1.09, C6 1.52, H7 1.10, C18 1.53
C2: N5 1.16, C18 1.49
N5: C2 1.16
C6: C1 1.52, H9 1.09, H11 1.08, H12 1.09
C8: C13 1.20, C17 1.47
O10: H16 0.96, C18 1.42
C13: C8 1.20, C18 1.47
C17: H3 1.08, C8 1.47, H14 1.09, H15 1.09
C18: C1 1.53, C2 1.49, O10 1.42, C13 1.47

Triple bonds: C2#N5, C8#C13

SMILES: CC#C[C@](O)(C#N)CC

Atoms in the order of the SMILES: C17, C8, C13, C18, O10, C2, N5, C1, C6


atom,x (Å),y (Å),z (Å)
N1,-2.18,-0.84,-1.21
O2,-3.06,-0.48,-0.45
N3,-1.29,0.13,-1.62
H4,-0.08,-1.02,-2.89
H5,2.10,1.08,-0.18
H6,0.18,0.37,2.87
H7,1.19,-1.31,1.13
C8,0.43,-0.83,0.50
H9,-1.38,0.37,2.00
C10,1.60,1.24,0.77
H11,0.58,0.52,-2.34
H12,-0.49,1.88,2.21
H13,-0.52,-1.32,0.69
H14,1.47,2.32,0.91
O15,-2.03,-1.97,-1.66
N16,0.29,0.60,0.76
C17,0.81,-1.08,-0.95
O18,1.73,-1.80,-1.26
C19,0.01,-0.36,-2.03
H20,-1.24,0.82,-0.87
C21,-0.38,0.81,2.04
H22,2.24,0.85,1.57

Bonds of each atom but hydrogen, with their lengths:
N1: O2 1.22, N3 1.38, O15 1.23
O2: N1 1.22
N3: N1 1.38, C19 1.45, H20 1.02
C8: H7 1.10, H13 1.09, N16 1.46, C17 1.52
C10: H5 1.09, H14 1.10, N16 1.46, H22 1.10
O15: N1 1.23
N16: C8 1.46, C10 1.46, C21 1.46
C17: C8 1.52, O18 1.21, C19 1.52
O18: C17 1.21
C19: N3 1.45, H4 1.09, H11 1.09, C17 1.52
C21: H6 1.09, H9 1.09, H12 1.09, N16 1.46

Double bonds: N1=O15, C17=O18

SMILES: CN(C)CC(=O)CN[N+](=O)[O-]

Atoms in the order of the SMILES: C10, N16, C21, C8, C17, O18, C19, N3, N1, O15, O2


atom,x (Å),y (Å),z (Å)
C1,1.21,-2.78,0.30
H2,-1.49,1.34,-1.99
H3,-1.52,2.09,2.73
C4,-0.37,0.79,1.38
O5,1.66,-2.93,-1.03
H6,0.67,0.72,1.06
H7,0.17,2.61,2.62
C8,-1.01,2.73,0.70
H9,-0.14,3.15,0.20
C10,1.07,-0.71,-1.81
H11,1.84,-3.42,0.92
H12,-2.30,1.01,0.40
C13,0.87,-2.20,-1.94
C14,-0.64,2.15,2.08
H15,1.29,-1.75,0.65
C16,-1.26,1.27,0.21
H17,-1.84,3.43,0.63
C18,-0.90,0.91,-1.19
H19,-0.19,-2.44,-1.82
H20,2.07,-0.33,-1.96
C21,0.10,0.12,-1.51
H22,-0.66,-0.12,1.90
H23,0.17,-3.10,0.40
H24,1.19,-2.53,-2.93

Bonds of each atom but hydrogen, with their lengths:
C1: O5 1.41, H11 1.09, H15 1.09, H23 1.09
C4: H6 1.09, C14 1.55, C16 1.55, H22 1.09
O5: C1 1.41, C13 1.41
C8: H9 1.09, C14 1.54, C16 1.56, H17 1.09
C10: C13 1.51, H20 1.08, C21 1.31
C13: O5 1.41, C10 1.51, H19 1.09, H24 1.09
C14: H3 1.10, C4 1.55, H7 1.08, C8 1.54
C16: C4 1.55, C8 1.56, H12 1.09, C18 1.49
C18: H2 1.08, C16 1.49, C21 1.31
C21: C10 1.31, C18 1.31

Double bonds: C10=C21, C18=C21

SMILES: COCC=C=CC1CCC1

Atoms in the order of the SMILES: C1, O5, C13, C10, C21, C18, C16, C8, C14, C4


atom,x (Å),y (Å),z (Å)
H1,4.04,1.99,2.38
N2,1.37,-1.29,0.69
C3,1.38,0.07,0.71
H4,-2.11,-1.83,-0.87
C5,-0.36,-0.74,-0.39
C6,2.40,0.81,1.35
H7,2.04,-1.90,1.12
H8,-0.08,1.47,-0.18
C9,-2.50,0.21,-1.15
C10,-3.23,1.17,-1.10
C11,3.27,1.43,1.90
H12,-3.88,2.01,-1.05
C13,0.25,0.46,0.01
C14,-1.60,-0.93,-1.21
N15,0.32,-1.80,0.03
H16,-1.32,-1.11,-2.25

Bonds of each atom but hydrogen, with their lengths:
N2: C3 1.36, H7 1.00, N15 1.34
C3: N2 1.36, C6 1.41, C13 1.39
C5: C13 1.40, C14 1.50, N15 1.33
C6: C3 1.41, C11 1.20
C9: C10 1.21, C14 1.45
C10: C9 1.21, H12 1.06
C11: H1 1.07, C6 1.20
C13: C3 1.39, C5 1.40, H8 1.08
C14: H4 1.09, C5 1.50, C9 1.45, H16 1.09
N15: N2 1.34, C5 1.33

Triple bonds: C6#C11, C9#C10
Aromatic bonds: N2:C3, N2:N15, C3:C13, C5:C13, C5:N15

SMILES: C#CCc1cc(C#C)[nH]n1

Atoms in the order of the SMILES: C10, C9, C14, C5, C13, C3, C6, C11, N2, N15